Reaction enthalpies from bond strengths, calculated (gas phase, 298.15 K, bond dissociation enthalpies in kJ/mol, from a machine-learned potential, ±2 kJ/mol):

C=CCC(=O)c1cccc(C(C)=O)c1 + chloromethane (CCl) → methane (C) + C=CCC(=O)c1cccc(C(=O)CCl)c1; broken H-C in C=CCC(=O)c1cccc(C(C)=O)c1 403.7, C-Cl in chloromethane (CCl) 349.7; formed H-C in methane (C) 438.0, C-Cl in C=CCC(=O)c1cccc(C(=O)CCl)c1 315.3; ΔH 753.4 - 753.3 = 0.1 kJ/mol

FC1C=N1 + ammonia (N) → NC1C=N1 + hydrogen fluoride (F); broken C-F in FC1C=N1 504.2, N-H in ammonia (N) 448.6; formed C-N in NC1C=N1 395.8, F-H in hydrogen fluoride (F) 570.3; ΔH 952.8 - 966.1 = -13.3 kJ/mol

Nc1ccc(CO)o1 + chloromethane (CCl) → methane (C) + Nc1oc(CO)cc1Cl; broken H-C in Nc1ccc(CO)o1 504.4, C-Cl in chloromethane (CCl) 349.7; formed H-C in methane (C) 438.0, C-Cl in Nc1oc(CO)cc1Cl 429.6; ΔH 854.1 - 867.6 = -13.5 kJ/mol